# Geometry, calculated (gas phase, Å, at the energy minimum)

22
C9H10ClNO
C -2.701 1.606 1.017
H -3.094 1.093 -1.024
H -2.037 2.093 2.995
H 0.879 -1.176 -2.260
Cl -4.347 2.039 1.341
H 0.308 1.463 2.533
N 1.719 -2.774 -1.244
H -0.008 -1.569 -0.789
C 0.989 -1.503 -1.224
O 3.151 -0.673 -0.604
C 1.356 0.524 0.280
C -1.025 0.810 -0.501
H 2.102 1.111 0.802
H -0.751 0.508 -1.502
C -2.347 1.156 -0.246
C 1.814 -0.487 -0.473
C -0.435 1.373 1.752
H 1.570 -3.286 -0.385
H 3.247 -1.564 -0.980
H 1.405 -3.359 -2.004
C -1.749 1.728 2.020
C -0.046 0.888 0.496

Structure: NC/C(O)=C\c1ccc(Cl)cc1

19
C7H9NOS
C -2.795 0.816 -1.816
H -3.551 1.586 -1.836
H 1.657 -0.848 3.131
C -0.859 -0.265 -1.103
H -1.484 1.593 -0.207
C -1.682 0.825 -0.936
H 3.109 -0.109 3.058
C 0.362 -0.647 -0.421
H 0.865 -1.541 -0.764
C -2.812 -0.272 -2.642
C 2.246 -0.404 1.214
H 2.463 -1.441 0.954
N 2.186 -0.131 2.652
H -3.534 -0.524 -3.398
S -1.471 -1.293 -2.351
O 0.421 1.148 1.116
H 3.043 0.220 0.803
C 0.942 0.011 0.593
H 0.894 1.278 1.954

Structure: NC/C(O)=C/c1cccs1

19
C7H9NOS
H -0.103 -0.379 1.847
N 1.792 2.353 -0.829
H 0.787 1.898 0.927
H 0.041 3.021 -1.447
H 1.343 0.452 0.088
H 2.225 1.862 -1.599
H -2.122 0.361 -1.351
H -0.986 -4.435 0.593
H 0.029 -2.923 2.483
C -0.888 -3.363 0.582
H 2.531 2.727 -0.253
C -0.419 -1.178 1.195
C 0.931 1.451 -0.058
C -0.404 1.353 -0.753
S -1.437 -2.457 -0.762
O -0.767 2.483 -1.407
C -0.364 -2.554 1.548
C -1.217 0.286 -0.762
C -0.974 -0.956 -0.042

Structure: NC/C(O)=C\c1cccs1

21
C8H10N2O
C -1.278 -2.927 -0.646
H -0.844 -3.912 -0.757
H 2.917 2.490 -0.719
C -2.417 -0.497 -0.378
C -0.304 0.622 0.205
C -0.467 -1.856 -0.295
H 0.968 2.898 0.596
H 2.777 0.196 0.288
C 1.015 0.768 0.406
H -2.924 0.453 -0.281
H 3.552 2.823 0.746
H 0.587 -2.009 -0.135
C -3.136 -1.630 -0.725
C 1.638 2.072 0.836
H 1.770 2.050 1.919
C -1.038 -0.586 -0.153
N 2.970 2.173 0.239
O 1.907 -0.241 0.290
H -4.202 -1.562 -0.901
N -2.594 -2.843 -0.865
H -0.897 1.519 0.329

Structure: NC/C(O)=C/c1ccncc1

22
C7H13NO
H 0.145 -0.560 2.304
H 0.114 -2.647 -1.924
H -2.023 0.115 1.139
H -0.676 2.390 2.729
C 0.150 0.109 1.439
C 0.599 -0.696 0.258
C -1.266 2.114 0.604
H -2.128 2.326 -0.011
C 0.432 -1.612 -2.071
H 2.209 -2.285 -2.869
C -1.466 2.020 2.092
H -0.036 -1.266 -2.996
O 1.743 -1.374 0.533
H 0.919 0.859 1.648
H 2.241 -0.716 -2.428
N 1.903 -1.632 -2.160
C -1.184 0.782 1.291
C -0.029 -0.755 -0.926
H 2.085 -1.701 -0.324
H -0.338 2.539 0.248
H -2.464 2.161 2.477
H -0.928 -0.172 -1.054

Structure: NC/C=C(\O)CC1CC1

22
C6H13NO2
C 0.445 -1.372 1.470
C 0.515 1.846 -0.899
H 0.438 2.847 -1.331
H 0.452 -2.897 -0.024
H -1.156 -2.459 0.548
O 1.742 -0.885 1.194
H -0.206 -0.560 1.813
H 1.022 1.222 -1.634
N 1.338 1.835 0.327
H 1.657 0.042 0.908
O -2.489 -0.374 -0.369
H -0.770 -1.684 -1.771
C -1.217 0.041 -0.649
H 0.863 2.351 1.057
C -0.864 1.332 -0.629
C -0.181 -2.059 0.267
H 0.529 -2.088 2.288
H -3.031 0.394 -0.173
C -0.333 -1.127 -0.939
H -1.622 2.067 -0.371
H 2.218 2.310 0.162
H 0.650 -0.781 -1.248

Structure: NC/C=C(/O)CCCO